Calculated conformers (isolated molecules, atoms numbered as in the SMILES, hydrogens last, machine-learned potential, ±0.4 kJ/mol)

COCC(=S)OCC(C)(C)C

| conformer | shape | ΔE (kJ/mol) |
| --- | --- | --- |
| 1 | C1-O2-C3-C4 -70°; O2-C3-C4-S5 152°; C3-C4-O6-C7 -180°; C4-O6-C7-C8 -176°; O6-C7-C8-C9 -62° | 0.00 |
| 2 | C1-O2-C3-C4 -79°; O2-C3-C4-S5 -9°; C3-C4-O6-C7 178°; C4-O6-C7-C8 178°; O6-C7-C8-C9 180° | 2.75 |
| 3 | C1-O2-C3-C4 -179°; O2-C3-C4-S5 -152°; C3-C4-O6-C7 179°; C4-O6-C7-C8 177°; O6-C7-C8-C9 -60° | 5.54 |
| 4 | C1-O2-C3-C4 179°; O2-C3-C4-S5 140°; C3-C4-O6-C7 -179°; C4-O6-C7-C8 179°; O6-C7-C8-C9 -61° | 5.85 |

Cc1cc(/C=N\[C@@]2(O)CCCCOC2)co1

| conformer | shape | ΔE (kJ/mol) |
| --- | --- | --- |
| 1 | C3-C4-C5-N6 174°; C5-N6-C7-O8 175°; N6-C7-O8-H22 17° | 0.00 |
| 2 | C3-C4-C5-N6 -3°; C5-N6-C7-O8 43°; N6-C7-O8-H22 65° | 7.98 |
| 3 | C3-C4-C5-N6 169°; C5-N6-C7-O8 48°; N6-C7-O8-H22 55° | 9.12 |
| 4 | C3-C4-C5-N6 165°; C5-N6-C7-O8 51°; N6-C7-O8-H22 55° | 9.13 |
| 5 | C3-C4-C5-N6 -171°; C5-N6-C7-O8 -43°; N6-C7-O8-H22 -61° | 10.42 |

O=[N+]([O-])/C(=C/Oc1ccccc1)C1CC1

| conformer | shape | ΔE (kJ/mol) |
| --- | --- | --- |
| 1 | O1-N2-C4-C5 -11°; C4-C5-O6-C7 -163°; C5-O6-C7-C8 34°; N2-C4-C13-C14 -72° | 0.00 |
| 2 | O1-N2-C4-C5 171°; C4-C5-O6-C7 165°; C5-O6-C7-C8 147°; N2-C4-C13-C14 -142° | 0.77 |
| 3 | O1-N2-C4-C5 -2°; C4-C5-O6-C7 -162°; C5-O6-C7-C8 -150°; N2-C4-C13-C14 -147° | 4.48 |

COc1ccc(C=C=CO)cc1

| conformer | shape | ΔE (kJ/mol) |
| --- | --- | --- |
| 1 | C1-O2-C3-C4 179°; C5-C6-C7-C8 -2°; C8-C9-O10-H20 0° | 0.00 |
| 2 | C1-O2-C3-C4 -179°; C5-C6-C7-C8 177°; C8-C9-O10-H20 0° | 0.67 |
| 3 | C1-O2-C3-C4 0°; C5-C6-C7-C8 179°; C8-C9-O10-H20 -179° | 9.81 |